# Computed tautomeric equilibria (isolated molecules, 298.15 K, ±1.7 kJ/mol)

tautomer A	tautomer B	ΔH (A to B) (kJ/mol)	ΔG (A to B) (kJ/mol)	B at equilibrium (%)
CNC(O)C(=N)CO	CNC(=O)C(N)CO	-99	-100	>99
CNC(O)C(N)=CO	CNC(=O)C(N)CO	-106	-109	>99
CNC(O)=C(N)CO	CNC(=O)C(N)CO	-113	-113	>99
CN=C(O)C(N)CO	CNC(=O)C(N)CO	-52	-55	>99
OCC(S)=CC1CCC1	OCC(=S)CC1CCC1	-9	-8	96
OC=C(S)CC1CCC1	OCC(=S)CC1CCC1	11	12	<1
O=CC(S)CC1CCC1	OCC(=S)CC1CCC1	27	29	<1
OC(O)=CC#CCBr	O=C(O)CC#CCBr	-64	-65	>99
CCOC(=O)C(=N)CO	CCOC(=O)C(N)C=O	-13	-14	>99
CCOC(=O)C(N)=CO	CCOC(=O)C(N)C=O	6	6	8
CCOC(O)C(=N)C=O	CCOC(=O)C(N)C=O	-89	-89	>99
C=CCC=NC=[N+]([O-])O	C=CCC=NC[N+](=O)[O-]	-31	-33	>99
OCc1cnc[nH]1	OCc1c[nH]cn1	-3	-3	76
COc1ncc(N)[nH]1	COc1nc(N)c[nH]1	-9	-7	94
C=CC1=CCC(=S)C=C1	C=Cc1ccc(S)cc1	-101	-102	>99
CC=C1C=CC(=S)C=C1	C=Cc1ccc(S)cc1	-49	-50	>99
CP(C)CC(O)=S	CP(C)CC(=O)S	-16	-18	>99
CP(C)C=C(O)S	CP(C)CC(=O)S	-61	-58	>99
OC(O)=CC1=NCCO1	O=C(O)CC1=NCCO1	-40	-45	>99
O=C(O)C=C1NCCO1	O=C(O)CC1=NCCO1	-2	-7	94
COCCNC(O)=CN	COCCNC(=O)CN	-94	-96	>99
COCCN=C(O)CN	COCCNC(=O)CN	-60	-62	>99
COCCNC(O)C=N	COCCNC(=O)CN	-106	-105	>99
C#CC(O)C=C(O)O	C#CC(O)CC(=O)O	-99	-98	>99